# Electron affinities of radicals, calculated (isolated molecules, 298.15 K, ±0.6 kcal/mol)

radical	anion	electron affinity (kcal/mol)
CC(C)(C)[C](C#N)NC(=O)c1ccccc1	CC(C)(C)[C-](C#N)NC(=O)c1ccccc1	43.4
[CH2]C(=O)CC(=O)Nc1cccc(C(N)=O)c1	[CH2-]C(=O)CC(=O)Nc1cccc(C(N)=O)c1	68.3
CC(=O)CC(=O)Nc1cccc(C([NH])=O)c1	CC(=O)CC(=O)Nc1cccc(C([NH-])=O)c1	69.1
CC(=O)CC(=O)[N]c1cccc(C(N)=O)c1	CC(=O)CC(=O)[N-]c1cccc(C(N)=O)c1	74.2
CC(=O)[CH]C(=O)Nc1cccc(C(N)=O)c1	CC(=O)[CH-]C(=O)Nc1cccc(C(N)=O)c1	76.6
CC(C)(C)C(C#N)[N]C(=O)c1ccccc1	CC(C)(C)C(C#N)[N-]C(=O)c1ccccc1	83.3